Reaction enthalpies from bond strengths, calculated (gas phase, 298.15 K, bond dissociation enthalpies in kJ/mol, ±2 kJ/mol):

CC(C)COCBr + [H][H] (hydrogen) -> COCC(C)C + Br (hydrogen bromide): ΔH -41 kJ/mol
  broken: C-Br in CC(C)COCBr 291, H-H in [H][H] (hydrogen) 435
  formed: C-H in COCC(C)C 402, Br-H in Br (hydrogen bromide) 365

O=C(CS)NO + O (water) -> O=C(CO)NO + S (hydrogen sulfide): ΔH 34 kJ/mol
  broken: C-S in O=C(CS)NO 294, O-H in O (water) 496
  formed: C-O in O=C(CO)NO 376, S-H in S (hydrogen sulfide) 380

C=Cc1cc(C=O)on1 + CCl (chloromethane) -> CC=O (acetaldehyde) + C=Cc1cc(Cl)on1: ΔH 8 kJ/mol
  broken: C-C in C=Cc1cc(C=O)on1 427, C-Cl in CCl (chloromethane) 350
  formed: C-C in CC=O (acetaldehyde) 353, C-Cl in C=Cc1cc(Cl)on1 416

CP(C)CC(F)C=O + O (water) -> CP(C)CC(F)C(=O)O + [H][H] (hydrogen): ΔH -14 kJ/mol
  broken: C-H in CP(C)CC(F)C=O 376, O-H in O (water) 496
  formed: C-O in CP(C)CC(F)C(=O)O 451, H-H in [H][H] (hydrogen) 435

COCSC + C (methane) -> CSC (dimethyl sulfide) + COC (dimethyl ether): ΔH 29 kJ/mol
  broken: S-C in COCSC 297, C-H in C (methane) 438
  formed: S-C in CSC (dimethyl sulfide) 304, C-H in COC (dimethyl ether) 402

O=Cc1ccncn1 + S (hydrogen sulfide) -> Sc1ccncn1 + C=O (formaldehyde): ΔH 40 kJ/mol
  broken: C-C in O=Cc1ccncn1 384, S-H in S (hydrogen sulfide) 380
  formed: C-S in Sc1ccncn1 356, C-H in C=O (formaldehyde) 368

CN=C(CSC)OC + OO (hydrogen peroxide) -> CSCO + CN=C(O)OC: ΔH -257 kJ/mol
  broken: C-C in CN=C(CSC)OC 357, O-O in OO (hydrogen peroxide) 210
  formed: C-O in CSCO 368, C-O in CN=C(O)OC 456

N#CC1COC(C#N)C1 + [H][H] (hydrogen) -> N#CC1CCCO1 + C#N (hydrogen cyanide): ΔH -20 kJ/mol
  broken: C-C in N#CC1COC(C#N)C1 484, H-H in [H][H] (hydrogen) 435
  formed: C-H in N#CC1CCCO1 411, C-H in C#N (hydrogen cyanide) 528